## Calculated reaction enthalpies from bond strengths (gas phase, 298.15 K, bond dissociation enthalpies in kcal/mol, machine-learned potential, ±0.5 kcal/mol)

CC(NC(=O)c1ccccc1)c1ccccc1 + methane, C -> acetophenone, CC(=O)c1ccccc1 + CC(N)c1ccccc1; broken C-N in CC(NC(=O)c1ccccc1)c1ccccc1 96.4, C-H in methane, C 104.7; formed C-C in acetophenone, CC(=O)c1ccccc1 84.9, N-H in CC(N)c1ccccc1 101.0; ΔH 201.1 - 185.9 = 15.2 kcal/mol

C#CCC=CC(C)C + hydrogen fluoride, F -> fluoromethane, CF + C#CCC=CCC; broken C-C in C#CCC=CC(C)C 74.8, F-H in hydrogen fluoride, F 136.3; formed C-F in fluoromethane, CF 110.3, C-H in C#CCC=CCC 85.2; ΔH 211.1 - 195.5 = 15.6 kcal/mol

NCCC(CBr)C(N)=O + bromine, BrBr -> NCCBr + NC(=O)C(Br)CBr; broken C-C in NCCC(CBr)C(N)=O 85.3, Br-Br in bromine, BrBr 46.0; formed C-Br in NCCBr 72.3, C-Br in NC(=O)C(Br)CBr 62.0; ΔH 131.3 - 134.3 = -3.0 kcal/mol